## Calculated conformers (isolated molecules, atoms numbered as in the SMILES, hydrogens last, ±0.4 kJ/mol)

### CCC(=S)OC(C)=O

conformer	shape	energy above the lowest (kJ/mol)
1	C1-C2-C3-S4 -112°; C2-C3-O5-C6 -177°; C3-O5-C6-C7 86°	0.00
2	C1-C2-C3-S4 -129°; C2-C3-O5-C6 52°; C3-O5-C6-C7 -172°	2.58
3	C1-C2-C3-S4 58°; C2-C3-O5-C6 58°; C3-O5-C6-C7 -174°	2.97
4	C1-C2-C3-S4 -111°; C2-C3-O5-C6 72°; C3-O5-C6-C7 -178°	3.36

### c1ccc(Cc2ncc[nH]2)cc1

conformer	shape	energy above the lowest (kJ/mol)
1	C3-C4-C5-C6 101°; C4-C5-C6-N7 154°	0.00
2	C3-C4-C5-C6 -60°; C4-C5-C6-N7 144°	0.45
3	C3-C4-C5-C6 -56°; C4-C5-C6-N7 136°	0.74

### CC[C@H]1CC[C@H](CNc2ccncn2)C1

conformer	shape	energy above the lowest (kJ/mol)
1	C1-C2-C3-C4 61°; C5-C6-C7-N8 61°; C6-C7-N8-C9 77°; C7-N8-C9-C10 -171°	0.00
2	C1-C2-C3-C4 63°; C5-C6-C7-N8 175°; C6-C7-N8-C9 -75°; C7-N8-C9-C10 171°	0.14
3	C1-C2-C3-C4 173°; C5-C6-C7-N8 -179°; C6-C7-N8-C9 -74°; C7-N8-C9-C10 169°	0.42
4	C1-C2-C3-C4 61°; C5-C6-C7-N8 178°; C6-C7-N8-C9 -176°; C7-N8-C9-C10 -173°	2.69
5	C1-C2-C3-C4 -180°; C5-C6-C7-N8 -180°; C6-C7-N8-C9 -172°; C7-N8-C9-C10 -171°	5.43

### CC[C@H]1CC[C@@H](CNc2ccncn2)C1

conformer	shape	energy above the lowest (kJ/mol)
1	C1-C2-C3-C4 62°; C5-C6-C7-N8 -180°; C6-C7-N8-C9 77°; C7-N8-C9-C10 -172°	0.00
2	C1-C2-C3-C4 177°; C5-C6-C7-N8 -61°; C6-C7-N8-C9 -76°; C7-N8-C9-C10 171°	0.50
3	C1-C2-C3-C4 63°; C5-C6-C7-N8 -178°; C6-C7-N8-C9 -93°; C7-N8-C9-C10 172°	1.69
4	C1-C2-C3-C4 178°; C5-C6-C7-N8 -63°; C6-C7-N8-C9 -178°; C7-N8-C9-C10 -172°	3.02
5	C1-C2-C3-C4 63°; C5-C6-C7-N8 -178°; C6-C7-N8-C9 -173°; C7-N8-C9-C10 -172°	3.26

### C=C[C@H](COC)OC/C=C/N(C)C

conformer	shape	energy above the lowest (kJ/mol)
1	C1-C2-C3-C4 -115°; C2-C3-C4-O5 -51°; C3-C4-O5-C6 -176°; C2-C3-O7-C8 -65°; C3-O7-C8-C9 -65°	0.00
2	C1-C2-C3-C4 110°; C2-C3-C4-O5 59°; C3-C4-O5-C6 -178°; C2-C3-O7-C8 -83°; C3-O7-C8-C9 171°	1.68
3	C1-C2-C3-C4 -117°; C2-C3-C4-O5 -51°; C3-C4-O5-C6 -177°; C2-C3-O7-C8 -69°; C3-O7-C8-C9 179°	5.25
4	C1-C2-C3-C4 129°; C2-C3-C4-O5 68°; C3-C4-O5-C6 82°; C2-C3-O7-C8 -150°; C3-O7-C8-C9 69°	5.59
5	C1-C2-C3-C4 -120°; C2-C3-C4-O5 63°; C3-C4-O5-C6 179°; C2-C3-O7-C8 -73°; C3-O7-C8-C9 177°	6.10

### C=C[C@H](COC)OC/C=C\N(C)C

conformer	shape	energy above the lowest (kJ/mol)
1	C1-C2-C3-C4 -118°; C2-C3-C4-O5 -52°; C3-C4-O5-C6 -87°; C2-C3-O7-C8 -67°; C3-O7-C8-C9 -67°	0.00
2	C1-C2-C3-C4 111°; C2-C3-C4-O5 56°; C3-C4-O5-C6 76°; C2-C3-O7-C8 -84°; C3-O7-C8-C9 -63°	0.07
3	C1-C2-C3-C4 -114°; C2-C3-C4-O5 173°; C3-C4-O5-C6 178°; C2-C3-O7-C8 -147°; C3-O7-C8-C9 59°	3.54
4	C1-C2-C3-C4 -110°; C2-C3-C4-O5 170°; C3-C4-O5-C6 177°; C2-C3-O7-C8 -68°; C3-O7-C8-C9 89°	8.28